Deprotonation enthalpies, computed (isolated molecules, 298.15 K, from a machine-learned potential, ±0.6 kcal/mol):

**CS(=O)(=O)c1cccc(C(=O)NCC(=O)O)c1**

ion formed: atom, deprotonation enthalpy (kcal/mol)
CS(=O)(=O)c1cccc(C(=O)NCC(=O)[O-])c1: O, 325.4
CS(=O)(=O)c1cccc(C(=O)[N-]CC(=O)O)c1: N, 326.5
CS(=O)(=O)c1cccc(C(=O)N[CH-]C(=O)O)c1: C, 347.4
[CH2-]S(=O)(=O)c1cccc(C(=O)NCC(=O)O)c1: C, 356.9

**CS(=O)(=O)c1cccc(C(=O)NCC(F)(F)F)c1**

CS(=O)(=O)c1cccc(C(=O)[N-]CC(F)(F)F)c1: N, 333.3
[CH2-]S(=O)(=O)c1cccc(C(=O)NCC(F)(F)F)c1: C, 357.4

**CS(=O)(=O)c1cccc(C(=O)NCC2CC2)c1**

CS(=O)(=O)c1cccc(C(=O)[N-]CC2CC2)c1: N, 343.1
[CH2-]S(=O)(=O)c1cccc(C(=O)NCC2CC2)c1: C, 358.7

**CS(=O)(=O)c1cccc(C(=O)NCC=O)c1**

CS(=O)(=O)c1cccc(C(=O)[N-]CC=O)c1: N, 337.0
CS(=O)(=O)c1cccc(C(=O)N[CH-]C=O)c1: C, 341.0
[CH2-]S(=O)(=O)c1cccc(C(=O)NCC=O)c1: C, 356.9

**CS(=O)(=O)c1cccc(C(=O)NCCl)c1**

CS(=O)(=O)c1cccc(C(=O)[N-]CCl)c1: N, 334.3
[CH2-]S(=O)(=O)c1cccc(C(=O)NCCl)c1: C, 355.4

**CS(=O)(=O)c1cccc(C(=O)NC[N+](=O)[O-])c1**

CS(=O)(=O)c1cccc(C(=O)[N-]C[N+](=O)[O-])c1: N, 330.4
CS(=O)(=O)c1cccc(C(=O)N[CH-][N+](=O)[O-])c1: C, 336.9
[CH2-]S(=O)(=O)c1cccc(C(=O)NC[N+](=O)[O-])c1: C, 353.8

**CSCNC(=O)c1cccc(-c2ccccc2)c1**

CSC[N-]C(=O)c1cccc(-c2ccccc2)c1: N, 345.3

**CSCNC(=O)c1cccc(C(=O)O)c1**

CSCNC(=O)c1cccc(C(=O)[O-])c1: O, 332.7
CSC[N-]C(=O)c1cccc(C(=O)O)c1: N, 342.7